Computed reaction energies (gas phase, 298.15 K, machine-learned potential, ±0.03 eV)

reaction: type; heat of reaction (eV)
O=Cc1ccc2cc(CO)oc2c1 + nitric acid (O[N+](=O)[O-]) → O=Cc1cc2oc(CO)cc2cc1[N+](=O)[O-] + water (O): nitration of the aromatic ring with nitric acid; -1.060
O=Cc1ccc2cc(CO)oc2c1 + methylamine (CN) → CN=Cc1ccc2cc(CO)oc2c1 + water (O): imine formation with methylamine; -0.217
O=Cc1ccc2cc(CO)oc2c1 + chlorine (ClCl) → O=Cc1ccc2cc(C(O)Cl)oc2c1 + hydrogen chloride (Cl): chlorination of a saturated carbon; -1.344
O=Cc1ccc2cc(CO)oc2c1 + hydrogen ([H][H]) → OCc1ccc2cc(CO)oc2c1: hydrogenation of the C=O bond; -0.573
O=Cc1ccc2cc(CO)oc2c1 + hydrogen peroxide (OO) → O=C(O)c1ccc2cc(CO)oc2c1 + water (O): oxidation of the C(=O)-H group with hydrogen peroxide; -3.773
O=Cc1ccc2cc(CO)oc2c1 + methane (C) → methanol (CO) + Cc1cc2ccc(C=O)cc2o1: exchange of groups with methane; 0.120
O=Cc1ccc2cc(CO)oc2c1 + nitric acid (O[N+](=O)[O-]) → O=Cc1ccc2cc(CO)oc2c1[N+](=O)[O-] + water (O): nitration of the aromatic ring with nitric acid; -0.895
O=Cc1ccc2cc(CO)oc2c1 + methane (C) → formaldehyde (C=O) + Cc1ccc2cc(CO)oc2c1: exchange of groups with methane; 0.571
O=Cc1ccc2cc(F)oc2c1 + hydrogen cyanide (C#N) → N#CC(O)c1ccc2cc(F)oc2c1: addition of hydrogen cyanide to the carbonyl group; -0.312
O=Cc1ccc2cc(F)oc2c1 + methylamine (CN) → CN=Cc1ccc2cc(F)oc2c1 + water (O): imine formation with methylamine; -0.218
O=Cc1ccc2cc(F)oc2c1 + hydroxylamine (NO) → ON=Cc1ccc2cc(F)oc2c1 + water (O): oxime formation; -0.522
O=Cc1ccc2cc(F)oc2c1 + chlorine (ClCl) → O=Cc1ccc2cc(F)oc2c1Cl + hydrogen chloride (Cl): chlorination of the aromatic ring; -1.088
O=Cc1ccc2cc(F)oc2c1 + hydrogen ([H][H]) → OCc1ccc2cc(F)oc2c1: hydrogenation of the C=O bond; -0.570
O=Cc1ccc2cc(F)oc2c1 + methane (C) → formaldehyde (C=O) + Cc1ccc2cc(F)oc2c1: exchange of groups with methane; 0.575
O=Cc1ccc2cc(F)oc2c1 + nitric acid (O[N+](=O)[O-]) → O=Cc1cc([N+](=O)[O-])c2cc(F)oc2c1 + water (O): nitration of the aromatic ring with nitric acid; -1.251
O=Cc1ccc2cc(F)oc2c1 + hydrogen peroxide (OO) → O=C(O)c1ccc2cc(F)oc2c1 + water (O): oxidation of the C(=O)-H group with hydrogen peroxide; -3.773
O=[N+]([O-])c1cc2ccc(CO)cc2o1 + nitric acid (O[N+](=O)[O-]) → O=[N+]([O-])c1cc2c([N+](=O)[O-])cc(CO)cc2o1 + water (O): nitration of the aromatic ring with nitric acid; -1.236
O=[N+]([O-])c1cc2ccc(CO)cc2o1 + nitric acid (O[N+](=O)[O-]) → O=[N+]([O-])c1cc2cc([N+](=O)[O-])c(CO)cc2o1 + water (O): nitration of the aromatic ring with nitric acid; -1.192
O=[N+]([O-])c1cc2ccc(CO)cc2o1 + methane (C) → methanol (CO) + Cc1ccc2cc([N+](=O)[O-])oc2c1: exchange of groups with methane; 0.183
O=[N+]([O-])c1cc2ccc(CO)cc2o1 → O=Cc1ccc2cc([N+](=O)[O-])oc2c1 + hydrogen ([H][H]): loss of hydrogen from the alcohol; 0.629
O=[N+]([O-])c1cc2ccc(CO)cc2o1 + chlorine (ClCl) → O=[N+]([O-])c1cc2ccc(CO)c(Cl)c2o1 + hydrogen chloride (Cl): chlorination of the aromatic ring; -1.158
O=[N+]([O-])c1cc2ccc(CO)cc2o1 + chlorine (ClCl) → O=[N+]([O-])c1cc2c(Cl)cc(CO)cc2o1 + hydrogen chloride (Cl): chlorination of the aromatic ring; -1.242
O=[N+]([O-])c1cc2ccc(CO)cc2o1 + 3 hydrogen ([H][H]) → Nc1cc2ccc(CO)cc2o1 + 2 water (O): reduction of the nitro group with hydrogen; -5.079
O=[N+]([O-])c1cc2ccc(CO)cc2o1 + chlorine (ClCl) → O=[N+]([O-])c1cc2ccc(C(O)Cl)cc2o1 + hydrogen chloride (Cl): chlorination of a saturated carbon; -1.419
O=[N+]([O-])c1cc2ccc(O)cc2o1 + nitric acid (O[N+](=O)[O-]) → O=[N+]([O-])c1oc2cc(O)ccc2c1[N+](=O)[O-] + water (O): nitration of the aromatic ring with nitric acid; -0.733
O=[N+]([O-])c1cc2ccc(O)cc2o1 + nitric acid (O[N+](=O)[O-]) → O=[N+]([O-])c1cc2ccc(O)c([N+](=O)[O-])c2o1 + water (O): nitration of the aromatic ring with nitric acid; -1.176
O=[N+]([O-])c1cc2ccc(O)cc2o1 + chlorine (ClCl) → O=[N+]([O-])c1cc2c(Cl)cc(O)cc2o1 + hydrogen chloride (Cl): chlorination of the aromatic ring; -1.229
O=[N+]([O-])c1cc2ccc(O)cc2o1 + chlorine (ClCl) → O=[N+]([O-])c1oc2cc(O)ccc2c1Cl + hydrogen chloride (Cl): chlorination of the aromatic ring; -1.023
O=[N+]([O-])c1cc2ccc(O)cc2o1 + 3 hydrogen ([H][H]) → Nc1cc2ccc(O)cc2o1 + 2 water (O): reduction of the nitro group with hydrogen; -5.027